Distorted molecules, calculated positions (Å) and forces (eV/Å, ±0.009). Atoms in the order of the SMILES, hydrogens last

COC(CC(=O)O)(OC)[C@H]1CO1

Energy above the relaxed shape: 0.773 eV

| atom | x (Å) | y (Å) | z (Å) | Fx (eV/Å) | Fy (eV/Å) | Fz (eV/Å) |
| --- | --- | --- | --- | --- | --- | --- |
| C1 | -1.020 | 2.074 | -0.295 | 0.325 | -1.527 | 0.415 |
| O2 | 0.105 | 1.077 | -0.349 | 0.368 | 9.979 | -3.599 |
| C3 | -0.042 | -0.062 | 0.105 | -1.118 | -6.141 | 2.057 |
| C4 | 1.278 | -0.780 | -0.204 | 0.194 | -0.708 | 0.087 |
| C5 | 1.654 | -0.677 | -1.658 | -0.055 | -0.065 | 0.090 |
| O6 | 1.058 | -1.191 | -2.570 | 0.006 | 0.023 | -0.032 |
| O7 | 2.768 | 0.053 | -1.843 | 0.024 | 0.041 | -0.026 |
| O8 | -0.301 | -0.054 | 1.481 | -0.139 | -0.505 | 1.066 |
| C9 | 0.639 | 0.639 | 2.287 | -0.128 | -0.118 | -0.070 |
| C10 | -1.207 | -0.781 | -0.549 | -0.199 | -0.743 | 0.265 |
| C11 | -1.981 | -1.792 | 0.165 | -0.037 | -0.068 | -0.135 |
| O12 | -2.513 | -0.484 | -0.064 | -0.031 | 0.096 | 0.011 |
| H13 | -0.680 | 3.074 | -0.547 | 0.594 | -0.355 | -0.072 |
| H14 | -1.806 | 1.767 | -0.984 | 0.116 | -0.048 | 0.024 |
| H15 | -1.415 | 2.059 | 0.720 | -0.023 | 0.033 | -0.093 |
| H16 | 2.068 | -0.339 | 0.396 | -0.023 | 0.027 | 0.014 |
| H17 | 1.169 | -1.832 | 0.053 | 0.087 | -0.025 | -0.021 |
| H18 | 2.923 | 0.074 | -2.796 | -0.001 | -0.012 | 0.010 |
| H19 | 0.945 | 1.576 | 1.824 | 0.033 | 0.041 | 0.008 |
| H20 | 1.521 | 0.028 | 2.489 | 0.010 | 0.020 | 0.000 |
| H21 | 0.136 | 0.845 | 3.227 | 0.015 | 0.018 | -0.010 |
| H22 | -1.123 | -0.849 | -1.626 | 0.004 | 0.017 | -0.019 |
| H23 | -2.457 | -2.582 | -0.401 | -0.034 | 0.010 | 0.024 |
| H24 | -1.738 | -2.000 | 1.198 | 0.010 | 0.008 | 0.008 |

Bond to hydrogen, length, relaxed length, force on H away from its neighbour:
C1–H13 1.086 1.086 -0.124
C1–H14 1.089 1.089 -0.085
C1–H15 1.089 1.089 -0.079
C4–H16 1.086 1.086 0.002
C4–H17 1.088 1.088 0.010
O7–H18 0.966 0.966 -0.010
C9–H19 1.089 1.089 0.041
C9–H20 1.092 1.092 -0.003
C9–H21 1.086 1.086 -0.012
C10–H22 1.082 1.082 0.018
C11–H23 1.082 1.082 -0.005
C11–H24 1.081 1.081 0.008

NC[C@H](O)CC(=O)COc1ccccc1

Energy above the relaxed shape: 0.630 eV

| atom | x (Å) | y (Å) | z (Å) | Fx (eV/Å) | Fy (eV/Å) | Fz (eV/Å) |
| --- | --- | --- | --- | --- | --- | --- |
| N1 | -3.685 | -0.958 | 2.382 | 0.432 | 1.565 | -0.355 |
| C2 | -2.435 | -0.156 | 2.191 | -1.554 | -1.671 | -3.130 |
| C3 | -1.394 | -1.101 | 1.625 | 0.992 | -0.340 | 1.697 |
| O4 | -1.093 | -2.051 | 2.705 | -1.044 | 1.477 | -0.345 |
| C5 | -0.132 | -0.354 | 1.271 | 1.119 | -0.074 | -0.909 |
| C6 | 1.020 | -1.269 | 0.764 | -2.663 | -2.483 | 1.044 |
| O7 | 0.891 | -2.519 | 0.749 | 0.534 | 2.829 | -0.150 |
| C8 | 2.294 | -0.628 | 0.422 | 2.710 | -1.515 | -1.537 |
| O9 | 2.262 | 0.682 | 0.012 | -0.643 | 1.680 | -0.607 |
| C10 | 1.693 | 0.952 | -1.217 | 0.061 | 0.408 | 0.078 |
| C11 | 1.628 | 2.311 | -1.615 | 0.208 | -0.697 | 1.790 |
| C12 | 1.040 | 2.646 | -2.813 | 0.987 | 0.922 | 1.027 |
| C13 | 0.607 | 1.678 | -3.660 | -1.325 | -1.378 | -2.328 |
| C14 | 0.675 | 0.325 | -3.316 | 0.212 | 0.603 | 1.300 |
| C15 | 1.187 | -0.041 | -2.036 | -0.051 | -0.693 | -1.474 |
| H16 | -4.380 | -0.324 | 2.777 | 0.072 | -0.519 | 0.039 |
| H17 | -3.487 | -1.693 | 3.033 | 0.017 | -0.225 | 0.419 |
| H18 | -2.625 | 0.597 | 1.383 | -0.002 | -0.378 | 0.859 |
| H19 | -2.071 | 0.295 | 3.051 | 0.720 | 0.920 | 1.668 |
| H20 | -1.730 | -1.662 | 0.767 | -0.485 | -0.032 | -0.271 |
| H21 | -0.567 | -2.707 | 2.286 | 0.775 | -0.958 | -0.430 |
| H22 | 0.281 | 0.185 | 2.132 | -0.160 | 0.002 | -0.036 |
| H23 | -0.323 | 0.398 | 0.479 | 0.074 | -0.280 | 0.383 |
| H24 | 2.840 | -1.267 | -0.368 | -0.814 | 0.641 | 1.162 |
| H25 | 2.956 | -0.619 | 1.289 | -0.220 | -0.224 | 0.191 |
| H26 | 1.969 | 3.047 | -0.865 | -0.144 | -0.350 | -0.749 |
| H27 | 1.017 | 3.688 | -3.055 | -0.238 | 0.343 | -0.318 |
| H28 | 0.148 | 1.941 | -4.646 | 0.539 | -0.184 | 1.034 |
| H29 | 0.278 | -0.420 | -3.984 | 0.075 | -0.156 | -0.032 |
| H30 | 1.274 | -1.115 | -1.801 | -0.187 | 0.768 | -0.020 |

Bond to hydrogen, length, relaxed length, force on H away from its neighbour:
N1–H16 1.020 1.010 -0.356
N1–H17 1.002 1.012 0.441
C2–H18 1.121 1.091 -0.873
C2–H19 1.037 1.098 2.036
C3–H20 1.079 1.094 0.383
O4–H21 0.939 0.961 1.295
C5–H22 1.097 1.094 -0.088
C5–H23 1.109 1.094 -0.476
C8–H24 1.153 1.091 -1.536
C8–H25 1.091 1.090 0.016
C11–H26 1.105 1.080 -0.786
C12–H27 1.070 1.081 0.411
C13–H28 1.119 1.080 -1.175
C14–H29 1.077 1.081 0.100
C15–H30 1.103 1.080 -0.767

C=C(Cl)/C=C/c1ccc(Cl)cc1

Energy above the relaxed shape: 0.736 eV

| atom | x (Å) | y (Å) | z (Å) | Fx (eV/Å) | Fy (eV/Å) | Fz (eV/Å) |
| --- | --- | --- | --- | --- | --- | --- |
| C1 | 1.513 | 3.803 | -1.188 | -0.701 | 0.501 | 0.596 |
| C2 | 1.596 | 2.472 | -1.288 | -4.607 | 2.681 | 3.944 |
| Cl3 | 2.662 | 1.863 | -2.198 | 5.868 | -3.457 | -5.015 |
| C4 | 0.725 | 1.557 | -0.574 | -0.551 | 0.229 | 0.463 |
| C5 | 0.773 | 0.217 | -0.644 | 0.017 | 0.089 | -0.006 |
| C6 | -0.100 | -0.714 | 0.071 | 0.011 | -0.039 | -0.012 |
| C7 | 0.092 | -2.086 | -0.115 | -0.001 | 0.032 | -0.007 |
| C8 | -0.703 | -3.024 | 0.530 | -0.003 | -0.001 | 0.009 |
| C9 | -1.709 | -2.584 | 1.377 | -0.007 | -0.028 | 0.006 |
| Cl10 | -2.711 | -3.739 | 2.187 | 0.002 | 0.004 | 0.001 |
| C11 | -1.924 | -1.226 | 1.585 | 0.003 | 0.025 | -0.010 |
| C12 | -1.123 | -0.303 | 0.934 | -0.022 | 0.026 | 0.023 |
| H13 | 0.761 | 4.238 | -0.546 | 0.007 | 0.094 | -0.001 |
| H14 | 2.177 | 4.455 | -1.731 | 0.018 | -0.023 | -0.017 |
| H15 | -0.006 | 2.052 | 0.054 | -0.046 | -0.063 | 0.037 |
| H16 | 1.521 | -0.236 | -1.284 | -0.003 | -0.030 | 0.001 |
| H17 | 0.877 | -2.424 | -0.779 | 0.002 | -0.003 | 0.001 |
| H18 | -0.548 | -4.082 | 0.380 | -0.001 | -0.010 | -0.002 |
| H19 | -2.713 | -0.904 | 2.249 | 0.007 | -0.005 | -0.003 |
| H20 | -1.302 | 0.750 | 1.104 | 0.007 | -0.020 | -0.008 |

Bond to hydrogen, length, relaxed length, force on H away from its neighbour:
C1–H13 1.080 1.080 0.032
C1–H14 1.077 1.077 0.006
C4–H15 1.083 1.083 0.024
C5–H16 1.084 1.084 0.010
C7–H17 1.082 1.082 0.002
C8–H18 1.080 1.080 0.010
C11–H19 1.080 1.080 -0.008
C12–H20 1.082 1.082 -0.022

C#CC/C(=C\C=C)C(=O)N(C)C

Energy above the relaxed shape: 0.371 eV

| atom | x (Å) | y (Å) | z (Å) | Fx (eV/Å) | Fy (eV/Å) | Fz (eV/Å) |
| --- | --- | --- | --- | --- | --- | --- |
| C1 | 1.017 | 1.457 | -2.967 | -2.150 | -3.607 | 1.513 |
| C2 | 0.416 | 0.456 | -2.557 | 1.724 | 2.720 | -1.132 |
| C3 | -0.307 | -0.678 | -2.011 | -0.773 | -0.222 | -0.856 |
| C4 | -0.354 | -0.607 | -0.530 | 0.387 | -0.110 | 0.065 |
| C5 | -1.422 | -0.359 | 0.204 | -2.140 | 0.702 | 1.186 |
| C6 | -2.798 | -0.029 | -0.286 | 2.640 | -0.533 | -0.720 |
| C7 | -3.787 | 0.243 | 0.520 | -2.660 | 0.529 | 1.069 |
| C8 | 0.902 | -1.011 | 0.147 | 0.106 | -0.570 | -0.768 |
| O9 | 1.424 | -2.057 | -0.205 | 0.204 | -0.621 | -0.185 |
| N10 | 1.413 | -0.271 | 1.131 | -0.348 | 1.188 | 0.276 |
| C11 | 2.590 | -0.762 | 1.786 | 0.920 | 2.926 | 0.988 |
| C12 | 1.140 | 1.159 | 1.280 | 0.665 | 0.134 | -0.156 |
| H13 | 1.586 | 2.218 | -3.355 | 0.783 | 1.217 | -0.562 |
| H14 | 0.175 | -1.606 | -2.317 | 0.117 | -0.016 | 0.088 |
| H15 | -1.312 | -0.689 | -2.465 | 0.343 | -0.036 | 0.318 |
| H16 | -1.319 | -0.329 | 1.311 | -0.020 | -0.130 | -0.834 |
| H17 | -2.915 | 0.031 | -1.350 | -0.184 | 0.017 | -0.335 |
| H18 | -3.662 | 0.171 | 1.599 | -0.034 | 0.091 | -0.173 |
| H19 | -4.817 | 0.519 | 0.159 | 1.335 | -0.343 | 0.359 |
| H20 | 3.498 | -0.325 | 1.308 | -0.442 | -0.449 | 0.191 |
| H21 | 2.646 | -1.798 | 1.790 | -0.049 | -1.702 | -0.075 |
| H22 | 2.573 | -0.348 | 2.825 | 0.068 | -0.529 | -0.662 |
| H23 | 2.066 | 1.754 | 1.114 | -0.435 | -0.485 | -0.063 |
| H24 | 0.381 | 1.510 | 0.578 | 0.193 | -0.250 | 0.197 |
| H25 | 0.834 | 1.364 | 2.297 | -0.251 | 0.077 | 0.274 |

Bond to hydrogen, length, relaxed length, force on H away from its neighbour:
C1–H13 1.026 1.061 1.549
C3–H14 1.090 1.091 0.041
C3–H15 1.103 1.087 -0.443
C5–H16 1.112 1.085 -0.835
C6–H17 1.072 1.082 0.354
C7–H18 1.089 1.082 -0.181
C7–H19 1.126 1.080 -1.421
C11–H20 1.115 1.092 -0.618
C11–H21 1.038 1.083 1.697
C11–H22 1.119 1.089 -0.812
C12–H23 1.113 1.092 -0.612
C12–H24 1.092 1.083 -0.341
C12–H25 1.082 1.091 0.343

C=C[C@H](N/C=C\CCO)NC(C)=O

Energy above the relaxed shape: 0.143 eV

| atom | x (Å) | y (Å) | z (Å) | Fx (eV/Å) | Fy (eV/Å) | Fz (eV/Å) |
| --- | --- | --- | --- | --- | --- | --- |
| C1 | -2.104 | -2.076 | 1.987 | -0.007 | 0.002 | 0.005 |
| C2 | -1.057 | -2.430 | 1.247 | 0.030 | 0.013 | -0.018 |
| C3 | -0.178 | -1.454 | 0.510 | 0.005 | -0.001 | 0.024 |
| N4 | -0.517 | -0.063 | 0.779 | -0.016 | -0.022 | -0.033 |
| C5 | 0.210 | 0.546 | 1.803 | -0.004 | 0.016 | 0.024 |
| C6 | 0.458 | 1.859 | 1.899 | 0.070 | -0.001 | 0.042 |
| C7 | -0.005 | 2.885 | 0.905 | 3.161 | 0.670 | 0.941 |
| C8 | 0.841 | 2.970 | -0.361 | 0.105 | 0.037 | 0.032 |
| O9 | 0.675 | 1.827 | -1.192 | -0.026 | -0.017 | -0.012 |
| N10 | -0.266 | -1.721 | -0.909 | -0.043 | -0.013 | 0.002 |
| C11 | 0.722 | -1.329 | -1.756 | 0.013 | -0.001 | -0.019 |
| C12 | 0.473 | -1.569 | -3.220 | 0.011 | 0.006 | -0.014 |
| O13 | 1.747 | -0.804 | -1.349 | 0.006 | 0.001 | 0.004 |
| H14 | -2.375 | -1.035 | 2.088 | -0.002 | 0.002 | 0.006 |
| H15 | -2.695 | -2.819 | 2.502 | -0.002 | -0.003 | -0.002 |
| H16 | -0.772 | -3.471 | 1.149 | -0.003 | -0.005 | 0.000 |
| H17 | 0.866 | -1.640 | 0.783 | -0.012 | 0.000 | -0.005 |
| H18 | -0.491 | 0.486 | -0.070 | 0.003 | -0.010 | 0.013 |
| H19 | 0.552 | -0.130 | 2.577 | -0.005 | 0.002 | 0.000 |
| H20 | 1.017 | 2.192 | 2.762 | 0.011 | -0.009 | 0.004 |
| H21 | -0.007 | 3.870 | 1.377 | 0.066 | 0.006 | 0.007 |
| H22 | -0.954 | 2.698 | 0.625 | -3.376 | -0.682 | -1.004 |
| H23 | 1.894 | 3.105 | -0.106 | 0.009 | 0.009 | -0.017 |
| H24 | 0.523 | 3.830 | -0.951 | -0.005 | -0.005 | 0.000 |
| H25 | 1.367 | 1.180 | -1.018 | -0.002 | 0.001 | 0.005 |
| H26 | -1.135 | -2.063 | -1.281 | 0.023 | 0.011 | 0.005 |
| H27 | -0.407 | -2.179 | -3.408 | -0.007 | -0.009 | -0.003 |
| H28 | 1.350 | -2.047 | -3.648 | -0.007 | 0.003 | 0.007 |
| H29 | 0.349 | -0.601 | -3.704 | 0.001 | 0.000 | 0.007 |

Bond to hydrogen, length, relaxed length, force on H away from its neighbour:
C1–H14 1.080 1.080 0.003
C1–H15 1.080 1.080 0.002
C2–H16 1.084 1.084 0.004
C3–H17 1.095 1.095 -0.013
N4–H18 1.011 1.011 -0.016
C5–H19 1.083 1.083 -0.003
C6–H20 1.081 1.081 0.006
C7–H21 1.092 1.092 0.008
C7–H22 1.007 1.095 3.588
C8–H23 1.092 1.092 0.006
C8–H24 1.090 1.090 -0.002
O9–H25 0.963 0.963 -0.001
N10–H26 1.005 1.005 -0.025
C12–H27 1.087 1.087 0.011
C12–H28 1.087 1.087 -0.010
C12–H29 1.089 1.089 -0.003

CC(C)C[C@H](Cl)c1ccc(Cl)cc1

Energy above the relaxed shape: 1.487 eV

| atom | x (Å) | y (Å) | z (Å) | Fx (eV/Å) | Fy (eV/Å) | Fz (eV/Å) |
| --- | --- | --- | --- | --- | --- | --- |
| C1 | 0.662 | -2.023 | -1.278 | 1.776 | 0.628 | -0.916 |
| C2 | 1.365 | -0.854 | -0.662 | -0.750 | 1.496 | 3.877 |
| C3 | 2.846 | -0.948 | -0.584 | 2.128 | -3.791 | -1.217 |
| C4 | 1.026 | 0.473 | -1.297 | -0.769 | 1.577 | 1.769 |
| C5 | -0.527 | 0.806 | -1.228 | 2.695 | -0.229 | -3.885 |
| Cl6 | -0.675 | 2.374 | -2.164 | -0.196 | 0.169 | 0.476 |
| C7 | -1.032 | 0.826 | 0.094 | -2.729 | -0.890 | 0.987 |
| C8 | -0.588 | 1.691 | 1.013 | 0.133 | 0.943 | 5.451 |
| C9 | -1.088 | 1.657 | 2.421 | -1.373 | -1.233 | -3.096 |
| C10 | -2.199 | 0.761 | 2.649 | 3.116 | 3.640 | 3.012 |
| Cl11 | -2.944 | 0.738 | 4.250 | 0.321 | -0.006 | -0.639 |
| C12 | -2.640 | -0.044 | 1.702 | -1.076 | -1.306 | -1.319 |
| C13 | -2.110 | -0.007 | 0.454 | 0.596 | -0.575 | -2.258 |
| H14 | 0.975 | -2.065 | -2.311 | -0.201 | 0.132 | -0.693 |
| H15 | -0.380 | -1.955 | -1.227 | -1.478 | -0.077 | 0.189 |
| H16 | 1.046 | -2.930 | -0.905 | 0.061 | -1.174 | 0.933 |
| H17 | 1.056 | -0.734 | 0.489 | 0.187 | -0.468 | -2.215 |
| H18 | 3.197 | -1.928 | -0.056 | -0.802 | 1.417 | -0.846 |
| H19 | 3.291 | -1.058 | -1.627 | -0.409 | 0.337 | 1.103 |
| H20 | 3.393 | -0.205 | -0.060 | -0.045 | 1.116 | 0.319 |
| H21 | 1.401 | 0.483 | -2.295 | -0.065 | 0.164 | -0.934 |
| H22 | 1.576 | 1.332 | -0.730 | -0.933 | -1.461 | -0.945 |
| H23 | -1.076 | 0.165 | -1.925 | 0.090 | -0.247 | 0.597 |
| H24 | 0.227 | 2.355 | 0.845 | 0.379 | 0.489 | -0.366 |
| H25 | -0.767 | 2.359 | 3.170 | 0.159 | -0.034 | 0.025 |
| H26 | -3.446 | -0.671 | 1.929 | -1.019 | -0.899 | 0.097 |
| H27 | -2.528 | -0.657 | -0.331 | 0.206 | 0.283 | 0.494 |

Bond to hydrogen, length, relaxed length, force on H away from its neighbour:
C1–H14 1.080 1.092 0.599
C1–H15 1.045 1.091 1.477
C1–H16 1.053 1.089 1.364
C2–H17 1.198 1.093 -2.224
C3–H18 1.167 1.091 -1.814
C3–H19 1.139 1.092 -1.202
C3–H20 1.061 1.090 0.916
C4–H21 1.066 1.093 0.853
C4–H22 1.167 1.092 -1.974
C5–H23 1.095 1.087 -0.281
C8–H24 1.065 1.081 0.653
C9–H25 1.076 1.079 0.043
C12–H26 1.046 1.080 1.345
C13–H27 1.102 1.082 -0.597